## Computed reaction enthalpies from bond strengths (gas phase, 298.15 K, bond dissociation enthalpies in kJ/mol, ±1.9 kJ/mol)

COCC(=O)OOC + hydrogen bromide, Br → bromomethane, CBr + COCC(=O)OO: ΔH -19.6 kJ/mol
  broken: C-O in COCC(=O)OOC 311.6, Br-H in hydrogen bromide, Br 364.7
  formed: C-Br in bromomethane, CBr 293.5, O-H in COCC(=O)OO 402.4

CC(Br)CC(N)=O + hydrogen, [H][H] → CC(C)Br + formamide, NC=O: ΔH -18.1 kJ/mol
  broken: C-C in CC(Br)CC(N)=O 356.2, H-H in hydrogen, [H][H] 435.4
  formed: C-H in CC(C)Br 417.1, C-H in formamide, NC=O 392.6